Enthalpies of homolysis (calculated, isolated molecules, 298.15 K, ±0.5 kcal/mol)

O=C(CCc1ccccc1)NCCl:

{"bond": "C-H", "radicals_formed": "O=C(CCc1cc[c]cc1)NCCl + [H]", "enthalpy_of_homolysis_kcal_per_mol": 112.9}
{"bond": "C-H", "radicals_formed": "O=C(CCc1c[c]ccc1)NCCl + [H]", "enthalpy_of_homolysis_kcal_per_mol": 112.5}
{"bond": "C-H", "radicals_formed": "O=C(CCc1[c]cccc1)NCCl + [H]", "enthalpy_of_homolysis_kcal_per_mol": 112.3}
{"bond": "N-H", "radicals_formed": "O=C(CCc1ccccc1)[N]CCl + [H]", "enthalpy_of_homolysis_kcal_per_mol": 109.6}
{"bond": "C-C", "radicals_formed": "[CH2]CC(=O)NCCl + [c]1ccccc1", "enthalpy_of_homolysis_kcal_per_mol": 103.8}
{"bond": "C-N", "radicals_formed": "O=[C]CCc1ccccc1 + [NH]CCl", "enthalpy_of_homolysis_kcal_per_mol": 96.7}
{"bond": "C-N", "radicals_formed": "[NH]C(=O)CCc1ccccc1 + [CH2]Cl", "enthalpy_of_homolysis_kcal_per_mol": 95.3}
{"bond": "C-H", "radicals_formed": "O=C(CCc1ccccc1)N[CH]Cl + [H]", "enthalpy_of_homolysis_kcal_per_mol": 94.7}
{"bond": "C-H", "radicals_formed": "O=C([CH]Cc1ccccc1)NCCl + [H]", "enthalpy_of_homolysis_kcal_per_mol": 94.3}
{"bond": "C-C", "radicals_formed": "O=[C]NCCl + [CH2]Cc1ccccc1", "enthalpy_of_homolysis_kcal_per_mol": 90.6}
{"bond": "C-H", "radicals_formed": "O=C(C[CH]c1ccccc1)NCCl + [H]", "enthalpy_of_homolysis_kcal_per_mol": 88.1}
{"bond": "C-Cl", "radicals_formed": "[CH2]NC(=O)CCc1ccccc1 + [Cl]", "enthalpy_of_homolysis_kcal_per_mol": 78.1}
{"bond": "C-C", "radicals_formed": "[CH2]C(=O)NCCl + [CH2]c1ccccc1", "enthalpy_of_homolysis_kcal_per_mol": 76.7}

C#Cc1cccc(Cl)c1:

{"bond": "C-C", "radicals_formed": "[C]#C + Clc1c[c]ccc1", "enthalpy_of_homolysis_kcal_per_mol": 139.3}
{"bond": "C-H", "radicals_formed": "[C]#Cc1cccc(Cl)c1 + [H]", "enthalpy_of_homolysis_kcal_per_mol": 131.5}
{"bond": "C-H", "radicals_formed": "C#Cc1[c]c(Cl)ccc1 + [H]", "enthalpy_of_homolysis_kcal_per_mol": 115.8}
{"bond": "C-H", "radicals_formed": "C#Cc1cc[c]c(Cl)c1 + [H]", "enthalpy_of_homolysis_kcal_per_mol": 114.8}
{"bond": "C-H", "radicals_formed": "C#Cc1[c]ccc(Cl)c1 + [H]", "enthalpy_of_homolysis_kcal_per_mol": 114.7}
{"bond": "C-H", "radicals_formed": "C#Cc1c[c]cc(Cl)c1 + [H]", "enthalpy_of_homolysis_kcal_per_mol": 113.1}
{"bond": "C-Cl", "radicals_formed": "C#Cc1c[c]ccc1 + [Cl]", "enthalpy_of_homolysis_kcal_per_mol": 96.6}

NCc1ccc2nc(CO)[nH]c2c1:

{"bond": "C-H", "radicals_formed": "NCc1c[c]c2nc(CO)[nH]c2c1 + [H]", "enthalpy_of_homolysis_kcal_per_mol": 114.3}
{"bond": "C-H", "radicals_formed": "NCc1[c]c2[nH]c(CO)nc2cc1 + [H]", "enthalpy_of_homolysis_kcal_per_mol": 113.3}
{"bond": "C-H", "radicals_formed": "NCc1[c]cc2nc(CO)[nH]c2c1 + [H]", "enthalpy_of_homolysis_kcal_per_mol": 112.8}
{"bond": "C-C", "radicals_formed": "NCc1ccc2n[c][nH]c2c1 + [CH2]O", "enthalpy_of_homolysis_kcal_per_mol": 105.3}
{"bond": "O-H", "radicals_formed": "NCc1ccc2nc(C[O])[nH]c2c1 + [H]", "enthalpy_of_homolysis_kcal_per_mol": 104.7}
{"bond": "N-H", "radicals_formed": "[NH]Cc1ccc2nc(CO)[nH]c2c1 + [H]", "enthalpy_of_homolysis_kcal_per_mol": 100.2}
{"bond": "N-H", "radicals_formed": "NCc1ccc2c(c1)[N]C(CO)=N2 + [H]", "enthalpy_of_homolysis_kcal_per_mol": 97.8}
{"bond": "C-C", "radicals_formed": "[CH2]N + OCc1nc2cc[c]cc2[nH]1", "enthalpy_of_homolysis_kcal_per_mol": 95.4}
{"bond": "C-O", "radicals_formed": "[CH2]c1nc2ccc(CN)cc2[nH]1 + [OH]", "enthalpy_of_homolysis_kcal_per_mol": 82.0}
{"bond": "C-H", "radicals_formed": "NCc1ccc2nc([CH]O)[nH]c2c1 + [H]", "enthalpy_of_homolysis_kcal_per_mol": 80.9}
{"bond": "C-H", "radicals_formed": "N[CH]c1ccc2nc(CO)[nH]c2c1 + [H]", "enthalpy_of_homolysis_kcal_per_mol": 80.6}
{"bond": "C-N", "radicals_formed": "[NH2] + [CH2]c1ccc2nc(CO)[nH]c2c1", "enthalpy_of_homolysis_kcal_per_mol": 72.6}

O=C(S)Cc1ccc([N+](=O)[O-])cc1:

{"bond": "C-H", "radicals_formed": "O=C(S)Cc1c[c]c([N+](=O)[O-])cc1 + [H]", "enthalpy_of_homolysis_kcal_per_mol": 115.7}
{"bond": "C-H", "radicals_formed": "O=C(S)Cc1[c]cc([N+](=O)[O-])cc1 + [H]", "enthalpy_of_homolysis_kcal_per_mol": 113.7}
{"bond": "C-C", "radicals_formed": "[CH2]C(=O)S + O=[N+]([O-])c1cc[c]cc1", "enthalpy_of_homolysis_kcal_per_mol": 97.8}
{"bond": "S-H", "radicals_formed": "O=C([S])Cc1ccc([N+](=O)[O-])cc1 + [H]", "enthalpy_of_homolysis_kcal_per_mol": 89.0}
{"bond": "C-H", "radicals_formed": "O=C(S)[CH]c1ccc([N+](=O)[O-])cc1 + [H]", "enthalpy_of_homolysis_kcal_per_mol": 84.1}
{"bond": "C-S", "radicals_formed": "O=[C]Cc1ccc([N+](=O)[O-])cc1 + [SH]", "enthalpy_of_homolysis_kcal_per_mol": 74.5}
{"bond": "C-N", "radicals_formed": "O=C(S)Cc1cc[c]cc1 + O=[N+][O-]", "enthalpy_of_homolysis_kcal_per_mol": 73.5}
{"bond": "C-C", "radicals_formed": "O=[C]S + [CH2]c1ccc([N+](=O)[O-])cc1", "enthalpy_of_homolysis_kcal_per_mol": 67.4}

O=C1CCC(C(=O)O)CC1S:

{"bond": "O-H", "radicals_formed": "[O]C(=O)C1CCC(=O)C(S)C1 + [H]", "enthalpy_of_homolysis_kcal_per_mol": 109.6}
{"bond": "C-O", "radicals_formed": "O=[C]C1CCC(=O)C(S)C1 + [OH]", "enthalpy_of_homolysis_kcal_per_mol": 109.2}
{"bond": "C-H", "radicals_formed": "O=C1C[CH]C(C(=O)O)CC1S + [H]", "enthalpy_of_homolysis_kcal_per_mol": 99.4}
{"bond": "C-H", "radicals_formed": "O=C1CCC(C(=O)O)[CH]C1S + [H]", "enthalpy_of_homolysis_kcal_per_mol": 98.4}
{"bond": "C-H", "radicals_formed": "O=C1[CH]CC(C(=O)O)CC1S + [H]", "enthalpy_of_homolysis_kcal_per_mol": 91.6}
{"bond": "C-C", "radicals_formed": "O=C1CC[CH]CC1S + O=[C]O", "enthalpy_of_homolysis_kcal_per_mol": 91.2}
{"bond": "C-H", "radicals_formed": "O=C(O)[C]1CCC(=O)C(S)C1 + [H]", "enthalpy_of_homolysis_kcal_per_mol": 91.1}
{"bond": "S-H", "radicals_formed": "O=C1CCC(C(=O)O)CC1[S] + [H]", "enthalpy_of_homolysis_kcal_per_mol": 87.7}
{"bond": "C-H", "radicals_formed": "O=C1CCC(C(=O)O)C[C]1S + [H]", "enthalpy_of_homolysis_kcal_per_mol": 79.4}
{"bond": "C-S", "radicals_formed": "O=C1[CH]CC(C(=O)O)CC1 + [SH]", "enthalpy_of_homolysis_kcal_per_mol": 65.5}

[N-]=[N+]=NC(=O)c1ccc(-c2ccccc2)cc1:

{"bond": "C-C", "radicals_formed": "[N-]=[N+]=NC(=O)c1cc[c]cc1 + [c]1ccccc1", "enthalpy_of_homolysis_kcal_per_mol": 118.5}
{"bond": "C-H", "radicals_formed": "[N-]=[N+]=NC(=O)c1[c]cc(-c2ccccc2)cc1 + [H]", "enthalpy_of_homolysis_kcal_per_mol": 113.5}
{"bond": "C-H", "radicals_formed": "[N-]=[N+]=NC(=O)c1ccc(-c2cc[c]cc2)cc1 + [H]", "enthalpy_of_homolysis_kcal_per_mol": 113.1}
{"bond": "C-H", "radicals_formed": "[N-]=[N+]=NC(=O)c1c[c]c(-c2ccccc2)cc1 + [H]", "enthalpy_of_homolysis_kcal_per_mol": 112.9}
{"bond": "C-H", "radicals_formed": "[N-]=[N+]=NC(=O)c1ccc(-c2c[c]ccc2)cc1 + [H]", "enthalpy_of_homolysis_kcal_per_mol": 112.8}
{"bond": "C-H", "radicals_formed": "[N-]=[N+]=NC(=O)c1ccc(-c2[c]cccc2)cc1 + [H]", "enthalpy_of_homolysis_kcal_per_mol": 112.6}
{"bond": "C-C", "radicals_formed": "[N-]=[N+]=N[C]=O + [c]1ccc(-c2ccccc2)cc1", "enthalpy_of_homolysis_kcal_per_mol": 105.2}
{"bond": "C-N", "radicals_formed": "[N]=[N+]=[N-] + O=[C]c1ccc(-c2ccccc2)cc1", "enthalpy_of_homolysis_kcal_per_mol": 79.1}

N#CCCPO:

{"bond": "C-C", "radicals_formed": "[C]#N + [CH2]CPO", "enthalpy_of_homolysis_kcal_per_mol": 119.4}
{"bond": "C-H", "radicals_formed": "N#CC[CH]PO + [H]", "enthalpy_of_homolysis_kcal_per_mol": 97.5}
{"bond": "O-P", "radicals_formed": "N#CCC[PH] + [OH]", "enthalpy_of_homolysis_kcal_per_mol": 95.4}
{"bond": "C-H", "radicals_formed": "N#C[CH]CPO + [H]", "enthalpy_of_homolysis_kcal_per_mol": 90.5}
{"bond": "O-H", "radicals_formed": "N#CCCP[O] + [H]", "enthalpy_of_homolysis_kcal_per_mol": 81.8}
{"bond": "C-C", "radicals_formed": "[CH2]C#N + [CH2]PO", "enthalpy_of_homolysis_kcal_per_mol": 78.7}
{"bond": "P-H", "radicals_formed": "N#CCC[P]O + [H]", "enthalpy_of_homolysis_kcal_per_mol": 77.2}
{"bond": "C-P", "radicals_formed": "[CH2]CC#N + O[PH]", "enthalpy_of_homolysis_kcal_per_mol": 71.8}

CCCCc1cccs1:

{"bond": "C-H", "radicals_formed": "CCCCc1cc[c]s1 + [H]", "enthalpy_of_homolysis_kcal_per_mol": 117.5}
{"bond": "C-H", "radicals_formed": "CCCCc1[c]ccs1 + [H]", "enthalpy_of_homolysis_kcal_per_mol": 115.3}
{"bond": "C-H", "radicals_formed": "CCCCc1c[c]cs1 + [H]", "enthalpy_of_homolysis_kcal_per_mol": 115.2}
{"bond": "C-C", "radicals_formed": "[CH2]CCC + [c]1cccs1", "enthalpy_of_homolysis_kcal_per_mol": 108.1}
{"bond": "C-H", "radicals_formed": "[CH2]CCCc1cccs1 + [H]", "enthalpy_of_homolysis_kcal_per_mol": 101.4}
{"bond": "C-H", "radicals_formed": "CC[CH]Cc1cccs1 + [H]", "enthalpy_of_homolysis_kcal_per_mol": 99.3}
{"bond": "C-H", "radicals_formed": "C[CH]CCc1cccs1 + [H]", "enthalpy_of_homolysis_kcal_per_mol": 98.8}
{"bond": "C-C", "radicals_formed": "[CH3] + [CH2]CCc1cccs1", "enthalpy_of_homolysis_kcal_per_mol": 89.6}
{"bond": "C-C", "radicals_formed": "[CH2]C + [CH2]Cc1cccs1", "enthalpy_of_homolysis_kcal_per_mol": 89.3}
{"bond": "C-H", "radicals_formed": "CCC[CH]c1cccs1 + [H]", "enthalpy_of_homolysis_kcal_per_mol": 85.1}
{"bond": "C-C", "radicals_formed": "[CH2]CC + [CH2]c1cccs1", "enthalpy_of_homolysis_kcal_per_mol": 74.9}